# Computed enthalpies of isomers (isolated molecules, 298.15 K, machine-learned potential, ±1 kJ/mol)

## C8H12O

| isomer | relative enthalpy (kJ/mol) |
| --- | --- |
| C=C(C)/C=C\CC(C)=O | 15.7 |
| C=C(C)/C=C/CC(C)=O | 0.0 |

## C14H23N3O2S

| isomer | relative enthalpy (kJ/mol) |
| --- | --- |
| NS(=O)(=O)[C@H]1CC[C@H]2C[C@@H](NCn3cccc3)CC[C@H]21 | 19.1 |
| NS(=O)(=O)[C@H]1CC[C@H]2C[C@@H](NCn3cccc3)CC[C@@H]21 | 0.0 |
| NS(=O)(=O)[C@H]1CC[C@H]2C[C@H](NCn3cccc3)CC[C@H]21 | 8.9 |
| NS(=O)(=O)[C@H]1CC[C@@H]2C[C@H](NCn3cccc3)CC[C@@H]21 | 9.2 |